Acidities of NC(=O)CC=NCCl, computed (isolated molecules, 298.15 K, ±1.9 kJ/mol):

ion formed	atom	deprotonation enthalpy (kJ/mol)
[NH-]C(=O)CC=NCCl	N	1471